## Electron affinities of radicals (calculated, gas phase, 298.15 K, from a machine-learned potential, ±1.9 kJ/mol)

radical	anion	electron affinity (kJ/mol)
C1=CC(C2CC2)C=C[N]1	C1=CC(C2CC2)C=C[N-]1	138.4
CC1CCC1CC[O]	CC1CCC1CC[O-]	185.6
[O]C#CCC1CCC1	[O-]C#CCC1CCC1	209.7
N#CCC=N[CH]C=O	N#CCC=N[CH-]C=O	234.5
[CH2]S(=O)N1CCN=N1	[CH2-]S(=O)N1CCN=N1	241.3
N#C[CH]C=NCC=O	N#C[CH-]C=NCC=O	271.4